## Calculated bond strengths of ONC1CCNS1 (isolated molecules, 298.15 K, ±0.4 kcal/mol)

bond: radicals formed; bond dissociation enthalpy (kcal/mol)
- N-O: hydroxyl radical ([OH]) + [NH]C1CCNS1; 61.1
- C-N: [NH]O + [CH]1CCNS1; 63.7
- O-H: [O]NC1CCNS1 + hydrogen atom ([H]); 75.1
- N-H: ONC1CC[N]S1 + hydrogen atom ([H]); 79.9
- N-H: O[N]C1CCNS1 + hydrogen atom ([H]); 83.0
- C-H: ON[C]1CCNS1 + hydrogen atom ([H]); 92.4
- C-H: ONC1C[CH]NS1 + hydrogen atom ([H]); 94.8
- C-H: ONC1[CH]CNS1 + hydrogen atom ([H]); 98.9